Distorted molecules, calculated positions (Å) and forces (eV/Å, ±0.009). Atoms in the order of the SMILES, hydrogens last

CSC/C=C/c1ccc(C#N)cc1

Energy above the relaxed shape: 11.353 eV

atom x y z Fx Fy Fz
C1 0.361 -2.455 -2.971 0.012 10.028 1.921
S2 1.623 -2.890 -1.998 -2.803 -14.511 -3.734
C3 2.513 -1.890 -1.337 -2.380 13.311 3.585
C4 1.395 -1.124 -0.220 6.285 -9.357 0.556
C5 1.008 0.014 -0.322 -3.716 12.659 -3.459
C6 0.029 0.774 0.468 -1.642 -3.499 4.002
C7 -0.723 0.093 1.612 19.130 -14.421 -20.554
C8 -1.390 0.503 2.388 -19.162 10.243 20.104
C9 -1.778 1.966 2.275 -0.467 -0.396 -0.196
C10 -2.746 2.714 3.066 0.158 -1.385 0.941
N11 -3.491 3.108 3.877 0.555 0.001 -0.921
C12 -1.237 2.577 1.179 -5.342 7.218 3.540
C13 -0.333 2.050 0.433 3.808 -2.153 -3.892
H14 0.656 -1.673 -3.796 -0.038 -0.303 1.677
H15 -0.080 -2.963 -3.641 -2.668 -5.750 -3.763
H16 -0.433 -1.939 -2.339 0.584 -0.445 -0.974
H17 3.418 -1.990 -0.986 4.319 -1.837 2.110
H18 2.613 -0.982 -1.943 0.459 0.226 -0.382
H19 1.158 -1.748 0.619 -0.139 -0.478 0.060
H20 1.249 0.822 -1.207 0.258 -2.427 1.613
H21 -0.367 -1.152 1.497 -1.548 3.444 0.919
H22 -2.074 -0.140 3.187 2.140 1.728 -1.887
H23 -1.554 3.808 0.908 0.866 -3.849 1.075
H24 0.095 2.624 -0.279 1.332 1.952 -2.340

C#CC/C=N/OC(=O)CC1CCC1

Energy above the relaxed shape: 0.375 eV

atom x y z Fx Fy Fz
C1 -4.558 -4.397 -0.599 1.878 1.718 2.607
C2 -3.925 -3.809 0.299 -2.597 -2.428 -3.328
C3 -3.236 -3.141 1.369 1.217 0.286 -0.311
C4 -2.668 -1.839 0.843 -1.529 -0.233 0.723
N5 -1.447 -1.610 1.020 0.930 0.361 -0.228
O6 -1.163 -0.328 0.476 0.622 0.057 0.312
C7 0.175 0.015 0.624 0.266 -1.321 0.023
O8 1.008 -0.706 1.118 -0.814 0.892 -0.363
C9 0.380 1.357 0.005 0.452 0.956 1.049
C10 1.851 1.793 0.033 -0.597 0.299 0.961
C11 2.835 1.057 -0.873 -0.533 1.844 -1.181
C12 3.548 2.464 -1.129 -1.578 -1.363 2.413
C13 2.210 3.141 -0.656 1.237 -1.043 0.548
H14 -5.081 -4.923 -1.364 0.073 0.096 0.071
H15 -3.926 -2.974 2.184 -0.002 0.134 0.327
H16 -2.384 -3.760 1.683 -0.353 0.215 0.209
H17 -3.360 -1.104 0.432 0.197 -0.109 -0.184
H18 0.001 1.359 -0.998 -0.186 -0.177 -0.660
H19 -0.274 2.069 0.553 0.430 -0.278 -0.207
H20 2.225 1.772 1.086 -0.290 0.083 -0.779
H21 2.308 0.731 -1.787 0.366 -0.010 0.318
H22 3.380 0.274 -0.434 0.747 -1.020 0.373
H23 4.328 2.594 -0.379 0.019 0.139 -0.142
H24 3.899 2.643 -2.082 0.743 0.502 -1.941
H25 2.304 4.028 -0.050 -0.069 0.214 0.229
H26 1.564 3.330 -1.476 -0.630 0.189 -0.840

C=C[C@H](CC#N)N/C=C\N

Energy above the relaxed shape: 3.633 eV

atom x y z Fx Fy Fz
C1 1.834 -2.511 -1.259 -6.772 5.228 10.128
C2 1.154 -1.281 -1.156 2.080 -1.976 -2.984
C3 0.308 -0.700 -0.104 -0.919 -4.784 1.951
C4 -1.224 -0.685 -0.615 2.964 0.857 5.638
C5 -1.196 0.265 -1.584 -3.862 6.403 -9.550
N6 -1.476 1.020 -2.543 2.276 -4.386 5.889
N7 0.819 0.525 0.388 -3.031 1.058 0.294
C8 0.235 0.877 1.653 5.761 -5.401 -0.706
C9 -0.671 1.675 1.843 -5.717 7.445 -4.650
N10 -1.217 2.404 0.661 -0.037 0.465 1.822
H11 1.713 -3.139 -0.271 0.405 1.070 -1.904
H12 2.297 -2.960 -1.927 4.072 -3.145 -6.539
H13 1.118 -0.621 -2.034 0.458 -0.324 -0.016
H14 0.274 -1.526 0.730 0.030 1.294 -0.897
H15 -1.536 -1.676 -0.699 -0.603 -1.338 -1.078
H16 -1.680 -0.265 0.321 -0.260 -0.189 -0.954
H17 1.768 0.409 0.444 2.731 0.030 0.374
H18 0.463 0.405 2.564 1.366 -1.353 0.764
H19 -0.989 2.014 2.759 -0.989 0.302 1.847
H20 -0.616 2.304 -0.195 -0.811 0.545 1.491
H21 -1.542 3.377 0.927 0.858 -1.801 -0.918

C[Si](C)(C)[C@H](Br)Cc1ccncc1

Energy above the relaxed shape: 0.210 eV

atom x y z Fx Fy Fz
C1 2.343 0.155 2.073 -0.014 0.063 0.022
Si2 2.124 0.209 0.224 -0.127 -0.568 0.042
C3 2.526 -1.511 -0.490 2.718 3.689 -2.461
C4 3.155 1.554 -0.544 0.064 -0.120 -0.100
C5 0.296 0.516 -0.173 0.012 0.031 0.028
Br6 -0.185 2.304 0.494 -0.007 0.009 -0.008
C7 -0.664 -0.524 0.403 0.000 0.024 0.005
C8 -2.080 -0.363 -0.071 -0.025 0.013 0.010
C9 -2.461 -0.797 -1.338 0.003 0.011 0.025
C10 -3.771 -0.609 -1.757 -0.017 0.008 -0.014
N11 -4.712 -0.023 -1.011 -0.001 -0.005 -0.010
C12 -4.340 0.391 0.202 -0.022 -0.006 -0.005
C13 -3.056 0.245 0.712 0.052 -0.025 -0.009
H14 2.023 1.089 2.534 0.007 -0.003 0.017
H15 1.767 -0.659 2.518 0.003 0.011 -0.012
H16 3.391 -0.007 2.328 0.005 0.000 -0.001
H17 2.354 -1.469 -1.597 -0.092 -0.249 0.877
H18 3.635 -1.643 -0.403 -0.858 -0.135 0.134
H19 2.027 -2.266 -0.056 -1.690 -2.716 1.449
H20 2.972 1.631 -1.617 0.003 0.002 0.009
H21 2.935 2.523 -0.097 -0.025 -0.037 0.021
H22 4.217 1.346 -0.403 -0.002 0.015 0.001
H23 0.149 0.597 -1.251 -0.002 0.002 -0.019
H24 -0.299 -1.508 0.094 0.008 -0.013 -0.005
H25 -0.625 -0.488 1.492 0.000 -0.004 0.004
H26 -1.750 -1.284 -1.993 0.013 -0.012 -0.013
H27 -4.083 -0.946 -2.737 -0.002 0.003 0.003
H28 -5.110 0.864 0.798 -0.002 0.004 0.003
H29 -2.820 0.605 1.703 -0.001 0.008 0.011